## Calculated geometry (isolated molecules, Å, at the energy minimum)

### COc1ccc(/C=C\C(=O)OCC(F)(F)F)cc1, C12H11F3O3

Rotational constants (GHz): 1.340, 0.121, 0.113

29
C12H11F3O3
O 0.347 -1.249 -1.429
C 3.235 3.161 2.911
H 3.418 3.485 1.886
C 0.577 0.763 0.750
H -2.259 1.710 2.328
H 0.255 -3.542 -2.622
H -0.643 3.096 3.576
H 2.532 1.486 1.195
C -0.843 -1.449 -1.441
C 1.487 1.545 1.453
O -1.400 -2.328 -2.317
H -2.818 0.264 0.801
C -0.789 0.802 1.044
C -1.842 0.040 0.383
O 1.851 3.183 3.212
H 0.934 0.117 -0.034
H -2.885 -1.247 -0.864
H 3.653 2.164 3.059
F -2.140 -3.184 -4.822
C -0.467 -2.949 -3.180
C -0.315 2.439 2.784
F -0.415 -4.475 -4.927
F -1.917 -4.793 -3.411
C -1.905 -0.869 -0.614
H 3.701 3.855 3.601
H 0.062 -2.215 -3.784
C 1.046 2.386 2.472
C -1.207 1.660 2.079
C -1.255 -3.857 -4.089

### COc1ccc(/C=C/C(=O)OCCC(=O)O)cc1, C13H14O5

Rotational constants (GHz): 1.225, 0.117, 0.113

32
C13H14O5
C -0.323 -0.636 -2.103
H -2.381 2.145 -5.713
H -1.306 0.976 0.791
C -0.986 0.234 -1.223
H 2.168 -0.158 5.789
C -0.585 -0.614 -3.456
H 0.661 -1.343 0.442
C 0.065 -0.569 0.902
C -1.913 1.123 -1.762
H 1.843 0.731 4.314
H -0.077 -1.282 -4.137
C -2.669 1.105 -5.875
O 4.003 -1.642 4.049
C 1.185 -1.324 4.288
O 4.308 0.573 4.167
O -1.715 0.219 -5.318
H -3.659 0.932 -5.452
H -2.686 0.894 -6.938
H 1.579 -2.303 4.541
C -0.752 0.242 0.216
C -1.525 0.283 -3.978
O -0.421 0.371 3.047
H 0.408 -1.336 -1.724
H 0.218 -1.165 4.757
C 2.154 -0.238 4.699
O 1.022 -1.351 2.864
C 3.561 -0.544 4.262
H -2.917 1.862 -3.502
C -2.191 1.159 -3.127
C 0.168 -0.434 2.364
H 5.196 0.284 3.919
H -2.434 1.805 -1.102

### COc1ccc(/C=C/C(=O)OCS(C)(=O)=O)cc1, C12H14O5S

Rotational constants (GHz): 1.527, 0.104, 0.102

32
C12H14O5S
C 1.291 2.157 0.944
C -0.151 4.065 1.147
H 0.307 -3.129 -2.732
H 1.414 -4.444 -2.225
O -0.435 5.371 1.360
C 0.509 -4.195 -2.769
C -1.253 3.243 0.877
C -0.043 -2.432 0.032
H 0.229 7.218 1.774
C 1.128 3.520 1.179
H -1.535 -0.857 0.223
H 0.564 -4.536 -3.801
H 0.103 -4.897 0.095
H -1.938 1.282 0.438
O -1.128 -3.238 -0.142
S -0.852 -5.071 -2.070
H 1.178 5.927 2.542
C -1.074 1.896 0.648
C 0.450 -0.095 0.451
C 0.656 6.232 1.634
O -0.551 -6.473 -2.074
H -1.673 -5.181 0.090
C 0.208 1.322 0.679
O 1.091 -2.843 0.002
H -2.236 3.691 0.853
H 1.358 6.253 0.799
C -0.473 -1.047 0.243
O -2.057 -4.582 -2.668
H 1.993 4.131 1.383
H 1.487 -0.413 0.457
H 2.287 1.734 0.971
C -0.853 -4.608 -0.336

### COc1ccc(/C=C\C(=O)OCS(C)(=O)=O)cc1, C12H14O5S

Rotational constants (GHz): 0.487, 0.331, 0.223

32
C12H14O5S
H -0.705 0.988 2.614
O -1.742 1.860 -3.174
C -1.631 0.845 -2.541
H -0.423 -2.346 -3.148
H -2.367 0.641 2.062
C 1.045 -2.531 0.660
C -0.516 -1.429 -2.575
S -1.280 2.307 0.808
C 1.741 -1.381 1.047
O 2.424 -1.471 2.216
O -1.926 0.757 -1.212
H -1.666 -0.601 -4.119
H -3.357 1.834 -0.210
H 2.492 0.530 2.771
C -2.343 1.952 -0.585
H -0.205 -3.433 -0.815
O 0.057 2.486 0.323
H 1.096 -3.406 1.292
C 0.322 -2.535 -0.517
C -1.268 -0.463 -3.124
H 3.916 -0.066 1.887
H -2.270 2.811 -1.251
C 3.152 -0.325 2.621
H -0.954 -0.000 1.145
C -1.341 0.817 1.748
C 1.701 -0.244 0.246
C 0.244 -1.390 -1.322
C 0.953 -0.259 -0.928
H 3.625 -0.590 3.561
O -1.931 3.352 1.540
H 2.221 0.660 0.520
H 0.937 0.632 -1.539